Computed positions (Å), relaxed molecules. Atoms in the order of the SMILES, hydrogens last

Positions:
C1 -3.59 0.18 -1.08
C2 -2.38 0.71 -0.47
C3 -1.37 1.15 0.03
C4 -0.14 1.65 0.64
C5 0.16 0.91 1.96
C6 0.67 -0.45 1.48
C7 1.46 -0.15 0.18
C8 1.12 -1.13 -0.90
C9 1.91 -2.34 -1.13
O10 2.02 -1.21 -2.00
C11 1.10 1.30 -0.21
H12 -4.36 -0.01 -0.33
H13 -3.99 0.88 -1.81
H14 -3.39 -0.76 -1.60
H15 -0.23 2.73 0.79
H16 0.95 1.45 2.49
H17 -0.71 0.85 2.61
H18 1.27 -0.96 2.23
H19 -0.18 -1.09 1.25
H20 2.54 -0.23 0.36
H21 0.07 -1.14 -1.19
H22 1.45 -3.21 -1.57
H23 2.78 -2.52 -0.51
H24 1.91 1.97 0.07
H25 0.92 1.41 -1.27

SMILES: CC#C[C@H]1CC[C@@H]([C@@H]2CO2)C1


Positions:
F1 0.00 -2.88 2.98
C2 -0.97 -2.29 2.28
F3 -1.81 -1.74 3.16
F4 -1.64 -3.26 1.65
C5 -0.44 -1.27 1.32
C6 -1.22 -0.88 0.23
C7 -0.75 0.09 -0.63
C8 0.50 0.70 -0.44
B9 1.04 1.82 -1.37
C10 0.24 2.39 -2.58
Br11 1.09 1.10 -3.82
C12 1.26 0.29 0.66
C13 0.80 -0.68 1.54
H14 -2.18 -1.35 0.07
H15 -1.37 0.37 -1.48
H16 2.13 2.26 -1.17
H17 -0.83 2.21 -2.65
H18 0.50 3.37 -2.95
H19 2.23 0.74 0.82
H20 1.41 -0.99 2.38

SMILES: FC(F)(F)c1ccc(BCBr)cc1


Positions:
C1 0.22 -1.57 2.21
C2 0.50 -0.48 1.23
O3 0.88 0.63 1.46
O4 0.25 -0.91 -0.05
C5 0.30 0.07 -1.00
C6 -0.71 1.19 -0.95
C7 -1.82 0.89 -0.06
N8 -2.69 0.62 0.66
N9 1.17 -0.08 -1.91
O10 1.06 0.94 -2.86
H11 0.64 -1.31 3.17
H12 0.61 -2.52 1.86
H13 -0.87 -1.66 2.30
H14 -0.21 2.10 -0.61
H15 -1.08 1.38 -1.96
H16 1.75 0.71 -3.49

SMILES: CC(=O)O/C(CC#N)=N/O


Positions:
C1 -0.88 -2.84 3.37
S2 -1.83 -1.47 2.68
C3 -0.55 -0.58 1.91
C4 -0.75 0.30 0.92
C5 0.36 1.13 0.35
O6 0.14 2.51 0.60
C7 0.47 0.94 -1.15
C8 0.79 -0.31 -1.66
C9 0.87 -0.48 -3.03
N10 0.66 0.50 -3.92
C11 0.35 1.70 -3.41
C12 0.25 1.97 -2.05
H13 -0.44 -3.45 2.58
H14 -0.10 -2.47 4.03
H15 -1.57 -3.45 3.94
H16 0.45 -0.73 2.32
H17 -1.73 0.45 0.50
H18 1.31 0.81 0.80
H19 -0.08 2.60 1.53
H20 0.97 -1.15 -1.00
H21 1.12 -1.45 -3.45
H22 0.18 2.49 -4.13
H23 0.00 2.96 -1.70

SMILES: CS/C=C/[C@H](O)c1ccncc1


Positions:
C1 -3.21 -0.08 2.69
C2 -2.56 -0.94 1.91
C3 -1.09 -0.88 1.61
C4 -0.83 -0.66 0.13
C5 0.63 -0.62 -0.23
O6 1.51 -0.70 0.60
C7 0.97 -0.49 -1.70
C8 2.25 0.29 -1.91
C9 2.08 1.72 -1.45
O10 1.07 2.18 -1.00
O11 3.21 2.43 -1.61
H12 -4.27 -0.17 2.86
H13 -2.69 0.73 3.18
H14 -3.11 -1.74 1.43
H15 -0.60 -1.80 1.92
H16 -0.63 -0.07 2.18
H17 -1.31 -1.44 -0.48
H18 -1.26 0.29 -0.21
H19 1.08 -1.50 -2.10
H20 0.14 -0.03 -2.23
H21 3.07 -0.14 -1.35
H22 2.55 0.31 -2.96
H23 3.01 3.32 -1.28

SMILES: C=CCCC(=O)CCC(=O)O


Positions:
O1 1.01 -1.52 2.17
C2 0.42 -0.96 1.29
C3 0.19 0.54 1.28
C4 0.33 1.16 -0.11
C5 -0.01 2.63 -0.07
F6 -1.28 2.84 0.30
F7 0.15 3.19 -1.27
F8 0.77 3.29 0.79
C9 -0.55 0.41 -1.09
C10 -0.14 -1.05 -1.15
N11 -0.20 -1.63 0.20
N12 -0.06 -3.05 0.22
O13 0.33 -3.56 -0.81
O14 -0.39 -3.60 1.24
H15 -0.82 0.71 1.65
H16 0.90 0.97 1.99
H17 1.37 1.10 -0.44
H18 -0.46 0.83 -2.09
H19 -1.59 0.49 -0.78
H20 -0.82 -1.62 -1.77
H21 0.86 -1.16 -1.56

SMILES: O=C1C[C@H](C(F)(F)F)CCN1[N+](=O)[O-]


Positions:
N1 0.85 -1.59 1.55
C2 -0.42 -1.01 1.65
Br3 -1.86 -1.99 0.60
C4 -0.44 0.45 1.22
C5 -0.10 0.69 -0.20
C6 -0.82 1.15 -1.26
C7 0.06 1.15 -2.39
C8 1.25 0.69 -1.93
O9 1.18 0.40 -0.60
H10 1.26 -1.49 0.63
H11 0.86 -2.57 1.82
H12 -0.81 -1.12 2.66
H13 0.27 0.98 1.86
H14 -1.43 0.86 1.40
H15 -1.86 1.43 -1.23
H16 -0.17 1.45 -3.39
H17 2.20 0.52 -2.40

SMILES: N[C@H](Br)Cc1ccco1


Positions:
N1 1.77 0.09 -0.47
C2 1.37 1.04 0.42
O3 2.14 1.60 1.17
C4 -0.14 1.29 0.43
B5 -0.85 -0.02 0.90
C6 -1.23 -1.17 -0.09
O7 -0.81 -0.91 -1.44
H8 1.11 -0.30 -1.13
H9 2.75 -0.06 -0.58
H10 -0.31 2.13 1.09
H11 -0.44 1.54 -0.59
H12 -1.13 -0.20 2.04
H13 -2.31 -1.30 -0.04
H14 -0.80 -2.11 0.27
H15 -1.12 -1.62 -2.00

SMILES: NC(=O)CBCO